Calculated bond strengths of O=[N+]([O-])c1ccc2cc(F)oc2c1 (gas phase, 298.15 K, ±2 kJ/mol)

bond	radicals formed	bond dissociation enthalpy (kJ/mol)
C-F	O=[N+]([O-])c1ccc2c[c]oc2c1 + fluorine atom, [F]	550
C-H	O=[N+]([O-])c1ccc2[c]c(F)oc2c1 + hydrogen atom, [H]	513
C-H	O=[N+]([O-])c1[c]c2oc(F)cc2cc1 + hydrogen atom, [H]	495
C-H	O=[N+]([O-])c1[c]cc2cc(F)oc2c1 + hydrogen atom, [H]	485
C-H	O=[N+]([O-])c1c[c]c2cc(F)oc2c1 + hydrogen atom, [H]	479
C-N	O=[N+][O-] + Fc1cc2cc[c]cc2o1	309